Calculated positions (Å) and forces (eV/Å, ±0.009), distorted molecules. Atoms in the order of the SMILES, hydrogens last

**CC(=O)O[C@@H]1C=C1F**

Energy above the relaxed shape: 10.232 eV

atom x y z Fx Fy Fz
C1 0.745 -0.165 -2.278 -0.871 0.032 -0.977
C2 0.881 0.242 -0.855 -23.157 -17.140 -18.025
O3 1.509 0.698 -0.252 29.314 20.008 19.425
O4 -0.151 -0.195 -0.086 -6.393 -4.759 -4.233
C5 -0.167 -0.218 1.201 1.094 0.998 7.383
C6 -1.490 -0.572 2.036 20.723 33.499 -10.288
C7 -1.102 0.805 1.870 -0.684 -6.395 0.496
F8 -1.419 2.092 1.983 0.102 -0.865 0.180
H9 0.911 -1.220 -2.493 -0.400 -0.237 0.788
H10 1.596 0.259 -2.765 0.026 0.951 -0.801
H11 -0.285 0.103 -2.674 1.580 -0.084 0.334
H12 0.911 -0.585 1.904 -2.868 1.272 -2.701
H13 -1.886 -1.180 2.219 -18.465 -27.280 8.419

Bond to hydrogen, length, relaxed length, force on H away from its neighbour:
C1–H9 1.089 1.088 0.013
C1–H10 1.068 1.084 0.763
C1–H11 1.136 1.087 -1.569
C5–H12 1.338 1.083 -4.078
C6–H13 0.748 1.072 33.995

**NCc1ccc(Cl)[nH]1**

Energy above the relaxed shape: 1.028 eV

atom x y z Fx Fy Fz
N1 -2.132 0.085 0.820 0.239 0.535 1.055
C2 -1.319 -0.813 0.023 -4.292 -2.709 0.608
C3 -0.041 -0.354 -0.187 6.245 2.102 -0.266
C4 1.251 -0.895 -0.231 -2.663 -4.700 0.762
C5 2.201 0.023 -0.417 3.398 4.240 -0.874
C6 1.610 1.323 -0.509 -2.587 -5.562 0.904
Cl7 2.185 2.858 -0.662 0.252 1.128 -0.104
N8 0.235 0.958 -0.330 0.549 3.957 -0.592
H9 -3.110 -0.174 0.802 0.177 -0.086 0.002
H10 -1.806 0.030 1.788 -0.352 0.181 -0.323
H11 -1.341 -1.856 0.408 0.445 0.451 -0.060
H12 -1.864 -0.905 -0.895 -0.269 -0.021 -0.940
H13 1.398 -1.987 -0.094 0.137 0.967 -0.230
H14 3.294 -0.084 -0.504 -0.835 -0.316 0.106
H15 -0.433 1.699 -0.214 -0.444 -0.167 -0.048

Bond to hydrogen, length, relaxed length, force on H away from its neighbour:
N1–H9 1.012 1.010 -0.149
N1–H10 1.023 1.012 -0.428
C2–H11 1.112 1.094 -0.453
C2–H12 1.072 1.092 0.944
C4–H13 1.110 1.077 -0.961
C5–H14 1.102 1.075 -0.806
N8–H15 1.004 1.005 0.167

**O=P(O)(O)Cc1cccs1**

Energy above the relaxed shape: 1.212 eV

atom x y z Fx Fy Fz
O1 -0.185 2.509 -0.173 -2.836 3.676 -4.978
P2 0.438 1.729 0.775 4.662 -2.728 6.447
O3 0.646 2.381 2.241 -0.110 4.437 -0.683
O4 1.993 1.311 0.552 -1.193 0.184 -0.347
C5 -0.383 0.267 1.286 0.720 -2.833 0.169
C6 -0.432 -0.776 0.191 -0.296 1.019 -2.557
C7 -0.878 -0.522 -1.155 -0.537 1.492 2.914
C8 -0.721 -1.610 -1.980 0.621 -1.266 0.733
C9 -0.125 -2.658 -1.369 1.237 -1.878 1.223
S10 0.280 -2.343 0.311 -0.653 0.550 -1.260
H11 0.726 3.477 2.174 -0.319 -4.534 0.134
H12 2.182 1.247 -0.383 0.182 -0.134 -0.334
H13 -1.378 0.457 1.589 -1.053 0.625 0.382
H14 0.112 -0.243 2.145 -0.112 0.875 -0.388
H15 -1.423 0.405 -1.438 0.710 -0.731 0.348
H16 -1.060 -1.768 -2.940 -0.678 0.313 -1.966
H17 0.136 -3.662 -1.755 -0.347 0.930 0.163

Bond to hydrogen, length, relaxed length, force on H away from its neighbour:
O3–H11 1.101 0.961 -4.545
O4–H12 0.956 0.962 0.372
C5–H13 1.057 1.090 1.213
C5–H14 1.115 1.090 -0.749
C7–H15 1.112 1.080 -1.046
C8–H16 1.030 1.079 2.007
C9–H17 1.107 1.076 -0.982

**CC#CC/N=C\c1ccc(C(F)(F)F)cc1**

Energy above the relaxed shape: 10.040 eV

atom x y z Fx Fy Fz
C1 -1.912 4.053 -1.042 -3.034 11.958 -11.146
C2 -1.682 3.283 -0.124 2.719 -5.886 6.287
C3 -1.496 2.537 0.739 2.826 -5.726 7.852
C4 -1.039 1.527 1.969 -1.617 0.979 -3.572
N5 -1.989 0.476 1.801 -3.373 -0.531 1.537
C6 -1.926 -0.686 1.367 7.943 2.131 -1.603
C7 -0.361 -1.067 0.625 -6.614 -6.447 6.338
C8 0.037 -0.259 -0.257 2.493 3.699 -2.584
C9 1.176 -0.809 -0.780 7.476 1.805 -6.328
C10 1.871 -2.026 -0.602 -6.185 4.355 2.266
C11 2.898 -2.471 -1.377 7.962 0.938 -3.651
F12 3.085 -3.757 -1.456 -0.496 0.049 -0.382
F13 3.079 -1.912 -2.782 -0.948 -1.472 4.215
F14 4.292 -2.036 -0.705 -3.242 -0.624 -1.622
C15 1.176 -2.836 0.326 14.119 -8.083 -7.667
C16 0.155 -2.544 0.833 -12.990 8.552 5.363
H17 -1.142 5.105 -1.038 -2.048 -3.010 -0.260
H18 -2.950 4.514 -0.670 1.604 -0.437 -1.967
H19 -1.895 3.565 -2.132 -0.371 1.427 2.235
H20 -1.227 1.960 2.946 0.254 0.305 -0.222
H21 -0.041 1.128 1.818 0.452 0.621 0.109
H22 -2.530 -1.496 1.331 -2.675 -1.782 0.203
H23 -0.270 0.801 -0.415 0.037 -1.231 -0.188
H24 1.880 -0.174 -1.620 -2.418 -1.236 2.153
H25 1.672 -3.874 0.151 -1.492 1.118 1.646
H26 -0.588 -3.032 1.373 -0.381 -1.471 0.985

Bond to hydrogen, length, relaxed length, force on H away from its neighbour:
C1–H17 1.304 1.088 -3.639
C1–H18 1.195 1.088 -2.174
C1–H19 1.194 1.088 -2.628
C4–H20 1.085 1.090 -0.122
C4–H21 1.085 1.094 0.172
C6–H22 1.011 1.090 3.018
C8–H23 1.115 1.080 -1.154
C9–H24 1.267 1.081 -3.391
C15–H25 1.164 1.081 -1.881
C16–H26 1.040 1.081 1.474

**COC/C=C/C=C\C=C\NC(C)=O**

Energy above the relaxed shape: 6.083 eV

atom x y z Fx Fy Fz
C1 1.068 1.717 -4.322 1.811 -4.575 -4.552
O2 0.222 2.767 -4.323 0.354 0.376 -1.391
C3 -0.604 2.580 -3.295 -6.087 4.299 0.174
C4 -0.063 2.811 -2.056 4.361 -2.828 9.712
C5 0.025 1.703 -0.965 2.673 7.936 -2.193
C6 0.819 1.940 0.296 -1.447 -1.282 0.160
C7 0.867 1.075 1.361 -6.720 -4.011 -10.064
C8 0.089 -0.254 1.325 -0.388 4.231 -5.912
C9 0.119 -1.054 2.297 2.140 -0.832 5.937
N10 -0.613 -2.126 2.516 -2.064 -7.169 1.858
C11 -0.387 -3.206 3.520 4.305 8.637 5.050
C12 -1.107 -4.469 3.491 -0.176 -1.705 -2.073
O13 0.349 -2.704 4.555 -3.407 -3.835 -4.577
H14 0.583 0.609 -4.580 0.330 2.512 1.450
H15 1.807 1.590 -3.541 -0.242 0.346 0.443
H16 1.589 1.740 -5.322 0.169 0.515 1.112
H17 -1.421 3.552 -3.270 1.458 -2.489 -0.915
H18 -1.178 1.681 -3.243 -0.422 -0.884 -0.768
H19 0.540 3.743 -1.740 -1.065 -1.423 -1.067
H20 -0.595 0.930 -1.134 -1.618 -2.938 -0.273
H21 1.317 2.870 0.528 0.025 0.345 -0.849
H22 1.323 1.301 2.117 4.985 2.225 8.272
H23 -0.598 -0.554 0.400 1.671 1.008 1.946
H24 0.657 -0.855 3.241 0.129 0.256 -0.690
H25 -0.982 -2.697 1.813 -0.955 0.362 -2.313
H26 -1.882 -4.486 2.656 0.969 0.078 0.997
H27 -0.309 -5.249 3.200 -1.409 0.818 0.796
H28 -1.630 -4.683 4.433 0.616 0.031 -0.274

Bond to hydrogen, length, relaxed length, force on H away from its neighbour:
C1–H14 1.237 1.094 -2.682
C1–H15 1.083 1.092 0.114
C1–H16 1.128 1.086 -0.897
C3–H17 1.270 1.090 -2.861
C3–H18 1.068 1.097 0.934
C4–H19 1.154 1.086 -1.998
C5–H20 1.005 1.085 3.303
C6–H21 1.080 1.084 0.126
C7–H22 0.911 1.083 9.908
C8–H23 1.191 1.084 -2.730
C9–H24 1.105 1.080 -0.481
N10–H25 0.978 1.004 1.812
C12–H26 1.139 1.089 -1.391
C12–H27 1.153 1.089 -1.729
C12–H28 1.098 1.086 -0.534

**COCCN(C=O)CCC(=O)O**

Energy above the relaxed shape: 1.925 eV

atom x y z Fx Fy Fz
C1 1.512 1.192 -2.254 0.108 3.621 0.725
O2 0.475 0.822 -1.403 -1.048 -0.152 2.479
C3 0.327 1.729 -0.211 3.195 2.671 -3.338
C4 -0.798 1.360 0.666 2.503 1.436 1.492
N5 -0.452 0.173 1.343 -5.663 -5.026 -3.131
C6 0.400 0.023 2.308 -2.928 -5.448 -0.605
O7 1.049 0.897 2.608 6.199 6.821 3.618
C8 -1.404 -0.979 1.096 -1.021 2.294 -3.475
C9 -1.251 -1.711 -0.338 1.697 0.824 1.946
C10 0.098 -2.439 -0.364 -0.359 -1.062 1.887
O11 0.232 -3.544 0.133 -0.321 0.724 -0.857
O12 1.150 -1.735 -0.739 0.372 -0.323 -0.166
H13 1.542 0.511 -3.037 0.291 -1.356 -1.231
H14 1.226 2.209 -2.691 0.569 -1.080 0.316
H15 2.497 1.340 -1.747 -0.702 -0.462 -0.271
H16 0.230 2.797 -0.722 -0.204 -1.885 1.232
H17 1.349 1.770 0.299 -1.521 -0.296 -0.376
H18 -0.848 2.118 1.475 -0.434 0.188 -0.831
H19 -1.640 1.274 0.055 -1.665 -0.303 -0.335
H20 0.396 -0.994 2.750 0.142 0.139 -0.012
H21 -2.491 -0.659 1.149 1.291 0.221 -0.148
H22 -1.336 -1.657 1.836 0.757 -2.405 2.505
H23 -1.966 -2.499 -0.394 -0.873 -0.055 -0.335
H24 -1.266 -0.920 -1.072 -0.502 -0.142 -0.548
H25 0.834 -0.841 -0.872 0.115 1.057 -0.543

Bond to hydrogen, length, relaxed length, force on H away from its neighbour:
C1–H13 1.038 1.085 1.826
C1–H14 1.143 1.091 -1.224
C1–H15 1.118 1.093 -0.803
C3–H16 1.188 1.095 -2.208
C3–H17 1.143 1.091 -1.538
C4–H18 1.110 1.091 -0.458
C4–H19 1.044 1.090 1.564
C6–H20 1.109 1.099 -0.133
C8–H21 1.134 1.091 -1.182
C8–H22 1.006 1.089 3.515
C9–H23 1.066 1.087 0.644
C9–H24 1.079 1.090 0.276
O12–H25 0.957 0.978 1.024